Computed positions (Å), displacements from the relaxed shape (Å), forces (eV/Å, ±0.009) and work on the way back, half of force times distance (eV), distorted molecules. Atoms in the order of the SMILES, hydrogens last

CC(=O)/C=C\[C@H](O)CC#N

C1: at (-1.603, 2.308, 1.705); moved by (0.003, 0.022, -0.006); force (-0.164, -2.969, 0.551); work (0.035)
C2: at (-0.547, 1.374, 1.103); moved by (-0.002, -0.005, -0.053); force (-0.453, 0.996, 3.649); work (0.099)
O3: at (0.275, 0.882, 1.895); moved by (-0.047, -0.023, 0.022); force (-0.339, 0.055, -1.407); work (0.008)
C4: at (-0.658, 1.135, -0.280); moved by (-0.045, 0.033, 0.017); force (2.104, -2.475, -3.054); work (0.114)
C5: at (0.050, 0.086, -0.885); moved by (0.047, 0.007, 0.020); force (-2.806, 2.701, -2.161); work (0.078)
C6: at (0.920, -0.913, -0.345); moved by (0.040, 0.035, -0.121); force (-1.431, -1.168, 6.554); work (0.446)
O7: at (2.066, -0.380, 0.245); moved by (-0.033, 0.016, 0.025); force (2.408, -2.045, -3.416); work (0.099)
C8: at (1.276, -2.044, -1.223); moved by (0.005, 0.023, -0.038); force (2.596, 0.258, 0.458); work (-0.001)
C9: at (0.163, -2.721, -1.722); moved by (0.065, 0.019, 0.017); force (-7.900, -3.904, -3.687); work (0.325)
N10: at (-0.862, -3.254, -2.160); moved by (-0.009, -0.014, 0.004); force (5.889, 2.987, 2.537); work (0.042)
H11: at (-2.595, 1.841, 1.557); moved by (0.000, -0.048, 0.077); force (0.343, 0.545, -0.182); work (0.020)
H12: at (-1.435, 2.374, 2.761); moved by (0.048, -0.016, -0.022); force (0.170, -0.030, 0.530); work (0.002)
H13: at (-1.524, 3.247, 1.304); moved by (0.008, -0.017, 0.072); force (-0.176, 2.268, -1.249); work (0.065)
H14: at (-1.253, 1.779, -0.938); moved by (-0.016, 0.016, -0.054); force (0.145, -0.322, 0.564); work (0.019)
H15: at (-0.122, -0.042, -1.985); moved by (0.020, -0.011, -0.011); force (-0.044, 0.356, 0.919); work (0.007)
H16: at (0.323, -1.380, 0.654); moved by (-0.004, -0.002, 0.037); force (0.875, 0.802, -2.535); work (0.049)
H17: at (1.885, 0.167, 0.948); moved by (0.032, -0.014, -0.008); force (-1.368, 1.830, 2.466); work (0.045)
H18: at (1.902, -1.612, -2.002); moved by (0.038, 0.037, -0.003); force (0.109, -0.361, -0.417); work (0.004)
H19: at (1.873, -2.780, -0.662); moved by (-0.017, 0.009, -0.005); force (0.042, 0.475, -0.119); work (-0.002)

Sum of the work: 1.454 eV. Energy above the relaxed shape: 1.511 eV

C=C(C)[C@](O)(C#N)CS(C)(=O)=O

C1: at (2.068, -1.808, -0.055); moved by (-0.024, -0.011, -0.015); force (1.113, 1.289, 2.233); work (0.037)
C2: at (1.399, -0.944, 0.754); moved by (-0.036, 0.008, 0.001); force (2.011, -0.474, 0.126); work (0.038)
C3: at (2.065, -0.299, 1.990); moved by (0.014, 0.024, 0.023); force (-0.523, -0.719, -1.950); work (0.035)
C4: at (-0.014, -0.528, 0.485); moved by (-0.010, 0.014, 0.014); force (-0.137, -0.354, -0.910); work (0.008)
O5: at (-0.706, -0.546, 1.670); moved by (-0.011, -0.005, -0.021); force (-0.787, 0.310, 1.017); work (0.007)
C6: at (-0.614, -1.515, -0.455); moved by (0.021, -0.019, 0.020); force (-1.619, -1.296, -1.810); work (0.023)
N7: at (-1.186, -2.218, -1.212); moved by (-0.043, -0.018, 0.027); force (1.305, 1.442, 1.590); work (0.020)
C8: at (0.010, 0.863, -0.182); moved by (-0.004, 0.000, -0.012); force (0.418, -0.026, -0.505); work (-0.002)
S9: at (-1.580, 1.601, -0.543); moved by (-0.001, 0.003, -0.023); force (-0.358, -0.892, 1.267); work (0.016)
C10: at (-2.075, 1.019, -2.107); moved by (-0.026, 0.005, 0.007); force (2.605, 0.348, -0.728); work (0.036)
O11: at (-2.503, 1.057, 0.438); moved by (0.015, -0.015, -0.003); force (0.223, 0.280, -0.414); work (0.000)
O12: at (-1.377, 3.003, -0.610); moved by (-0.007, -0.007, -0.001); force (0.079, 0.815, -0.170); work (0.003)
H13: at (3.143, -2.038, 0.167); moved by (0.019, 0.005, 0.003); force (-1.234, 0.220, -0.286); work (0.012)
H14: at (1.615, -2.277, -0.872); moved by (-0.010, -0.006, 0.020); force (-0.551, -0.629, -1.082); work (0.006)
H15: at (1.988, 0.769, 1.945); moved by (-0.013, 0.003, 0.013); force (0.201, 0.583, 0.024); work (0.000)
H16: at (1.550, -0.624, 2.842); moved by (0.028, 0.012, -0.022); force (-0.816, -0.368, 1.280); work (0.028)
H17: at (3.078, -0.638, 2.075); moved by (-0.017, -0.023, 0.030); force (0.548, 0.082, -0.140); work (0.008)
H18: at (-1.573, -0.102, 1.560); moved by (-0.022, 0.007, 0.018); force (0.507, -0.196, -0.168); work (0.008)
H19: at (0.601, 0.836, -1.118); moved by (0.005, -0.035, -0.026); force (-0.274, 0.063, 0.526); work (0.009)
H20: at (0.478, 1.553, 0.526); moved by (0.018, -0.009, -0.010); force (-0.142, 0.042, -0.192); work (0.001)
H21: at (-2.145, -0.034, -2.098); moved by (-0.007, 0.033, 0.007); force (-0.234, -1.137, 0.065); work (0.018)
H22: at (-2.974, 1.489, -2.325); moved by (0.040, 0.009, -0.019); force (-1.709, 0.800, -0.330); work (0.027)
H23: at (-1.300, 1.334, -2.847); moved by (0.016, -0.021, -0.005); force (-0.627, -0.179, 0.557); work (0.005)

Sum of the work: 0.340 eV. Energy above the relaxed shape: 0.339 eV

N#C[C@H](CCC(=O)O)c1ccc(Cl)cc1

N1: at (2.486, -1.249, -1.730); moved by (0.030, 0.011, 0.013); force (4.717, -3.127, -2.952); work (-0.034)
C2: at (1.635, -0.720, -1.254); moved by (0.004, -0.052, -0.064); force (-5.345, 4.024, 4.315); work (0.253)
C3: at (0.623, 0.039, -0.408); moved by (0.013, -0.028, 0.029); force (-0.862, -1.501, -1.009); work (-0.001)
C4: at (0.934, 0.034, 1.119); moved by (-0.026, -0.011, 0.055); force (3.285, -1.395, -3.161); work (0.122)
C5: at (2.307, 0.694, 1.373); moved by (0.014, -0.004, -0.013); force (-0.278, -2.912, 0.416); work (-0.001)
C6: at (2.328, 2.103, 1.244); moved by (0.063, -0.086, 0.048); force (0.356, 4.521, -1.634); work (0.222)
O7: at (1.407, 2.770, 0.834); moved by (0.091, -0.064, 0.006); force (-0.560, -0.223, 0.150); work (0.018)
O8: at (3.492, 2.776, 1.546); moved by (0.043, 0.027, 0.047); force (0.255, -3.951, 0.698); work (0.031)
C9: at (-0.817, -0.532, -0.708); moved by (-0.041, -0.044, -0.034); force (1.973, 2.345, 1.425); work (0.116)
C10: at (-1.877, 0.363, -0.428); moved by (-0.006, 0.010, 0.058); force (-0.468, -2.229, -1.472); work (0.052)
C11: at (-3.172, -0.049, -0.643); moved by (-0.005, 0.076, -0.015); force (-0.484, -2.014, 0.253); work (0.077)
C12: at (-3.384, -1.445, -0.933); moved by (-0.022, 0.013, 0.028); force (1.013, -0.131, -0.459); work (0.018)
Cl13: at (-4.970, -2.082, -1.108); moved by (0.003, -0.020, 0.036); force (-0.492, 0.186, 0.059); work (0.002)
C14: at (-2.336, -2.348, -1.162); moved by (-0.049, -0.035, -0.007); force (2.086, 2.218, 0.304); work (0.091)
C15: at (-0.975, -1.818, -1.066); moved by (0.019, 0.003, -0.056); force (-3.895, -0.833, 0.200); work (0.044)
H16: at (0.615, 1.058, -0.731); moved by (-0.021, -0.045, 0.047); force (0.205, 0.619, -0.330); work (0.024)
H17: at (0.168, 0.517, 1.556); moved by (0.010, -0.043, -0.035); force (-2.509, 1.623, 1.759); work (0.078)
H18: at (0.980, -1.009, 1.398); moved by (0.013, -0.018, -0.003); force (-0.033, -0.162, 0.481); work (-0.001)
H19: at (3.071, 0.163, 0.785); moved by (-0.030, -0.130, 0.012); force (-0.056, 0.496, 0.206); work (0.030)
H20: at (2.556, 0.563, 2.400); moved by (-0.021, 0.056, -0.021); force (0.467, -0.643, 1.013); work (0.034)
H21: at (3.351, 3.676, 1.410); moved by (0.000, -0.022, 0.055); force (-0.682, 2.268, -0.472); work (0.038)
H22: at (-1.669, 1.351, -0.226); moved by (0.041, -0.042, 0.003); force (0.453, 1.990, 0.612); work (0.032)
H23: at (-4.061, 0.559, -0.512); moved by (-0.043, 0.033, -0.025); force (0.300, 0.120, -0.006); work (0.004)
H24: at (-2.398, -3.379, -1.437); moved by (0.062, -0.034, -0.017); force (-0.738, -0.287, 0.016); work (0.018)
H25: at (-0.167, -2.463, -1.164); moved by (-0.014, 0.019, 0.010); force (1.289, -1.003, -0.409); work (0.021)

Sum of the work: 1.289 eV. Energy above the relaxed shape: 1.280 eV